Calculated conformers (gas phase, atoms numbered as in the SMILES, hydrogens last, machine-learned potential, ±0.4 kJ/mol):

CN[C@]1(OC)[C@H](OC)[C@@]1(OCCC(=O)Oc1cncnn1)C(=O)O:

conformer,shape,energy above the lowest (kJ/mol)
1,C1-N2-C3-O4 -67°; N2-C3-O4-C5 -69°; C3-C6-O7-C8 83°; C6-C9-O10-C11 76°; C9-O10-C11-C12 -177°; hydrogen bond N2-H···N21 2.24 Å,0.0
2,C1-N2-C3-O4 -66°; N2-C3-O4-C5 -69°; C3-C6-O7-C8 86°; C6-C9-O10-C11 67°; C9-O10-C11-C12 62°; hydrogen bond O24-H···N21 2.16 Å,6.3
3,C1-N2-C3-O4 69°; N2-C3-O4-C5 61°; C3-C6-O7-C8 106°; C6-C9-O10-C11 70°; C9-O10-C11-C12 173°; hydrogen bond N2-H···O10 2.16 Å,20.8
4,C1-N2-C3-O4 -55°; N2-C3-O4-C5 -71°; C3-C6-O7-C8 84°; C6-C9-O10-C11 71°; C9-O10-C11-C12 -175°,24.3
5,C1-N2-C3-O4 64°; N2-C3-O4-C5 -93°; C3-C6-O7-C8 -151°; C6-C9-O10-C11 -162°; C9-O10-C11-C12 86°; hydrogen bond O24-H···O14 1.81 Å,37.8

CN[C@]1(OC)[C@@H](OC)[C@]1(OCCC(=O)Oc1cncnn1)C(=O)O:

conformer,shape,energy above the lowest (kJ/mol)
1,C1-N2-C3-O4 59°; N2-C3-O4-C5 65°; C3-C6-O7-C8 -79°; C6-C9-O10-C11 -94°; C9-O10-C11-C12 57°,0.0
2,C1-N2-C3-O4 -66°; N2-C3-O4-C5 -69°; C3-C6-O7-C8 -112°; C6-C9-O10-C11 128°; C9-O10-C11-C12 127°; hydrogen bond N2-H···O23 2.28 Å; hydrogen bond O24-H···O10 2.15 Å; hydrogen bond O24-H···O14 2.13 Å,4.0
3,C1-N2-C3-O4 -86°; N2-C3-O4-C5 71°; C3-C6-O7-C8 -76°; C6-C9-O10-C11 -60°; C9-O10-C11-C12 -130°,10.0
4,C1-N2-C3-O4 57°; N2-C3-O4-C5 68°; C3-C6-O7-C8 -78°; C6-C9-O10-C11 -72°; C9-O10-C11-C12 -83°,11.3
5,C1-N2-C3-O4 -65°; N2-C3-O4-C5 -67°; C3-C6-O7-C8 -107°; C6-C9-O10-C11 -74°; C9-O10-C11-C12 150°,11.5

CN[C@]1(OC)[C@@H](OC)[C@@]1(OCCC(=O)Oc1cncnn1)C(=O)O:

conformer,shape,energy above the lowest (kJ/mol)
1,C1-N2-C3-O4 56°; N2-C3-O4-C5 63°; C3-C6-O7-C8 -78°; C6-C9-O10-C11 -122°; C9-O10-C11-C12 -79°; hydrogen bond O24-H···O7 1.74 Å,0.0
2,C1-N2-C3-O4 44°; N2-C3-O4-C5 67°; C3-C6-O7-C8 -78°; C6-C9-O10-C11 73°; C9-O10-C11-C12 169°; hydrogen bond O24-H···O7 1.78 Å,12.3
3,C1-N2-C3-O4 80°; N2-C3-O4-C5 61°; C3-C6-O7-C8 -76°; C6-C9-O10-C11 70°; C9-O10-C11-C12 -159°; hydrogen bond N2-H···O10 2.14 Å,18.2
4,C1-N2-C3-O4 -55°; N2-C3-O4-C5 -72°; C3-C6-O7-C8 154°; C6-C9-O10-C11 84°; C9-O10-C11-C12 -176°,38.5